# Calculated geometry (isolated molecules, Å, at the energy minimum)

38
C12H20N2O3S
H -3.564 2.694 0.651
H 0.847 -1.543 -2.779
C -1.620 0.767 -1.141
H 0.997 1.106 2.068
N 3.438 -0.007 -1.680
S 0.105 0.774 -1.755
C -3.287 1.815 0.072
H -0.032 -0.881 2.782
H 0.209 -3.107 -2.237
H -3.691 -0.062 1.095
H 2.992 0.887 -1.769
H -2.540 0.964 1.926
O 0.213 -1.696 -0.807
C -2.861 0.624 0.944
O 0.220 2.458 0.821
C -1.711 -0.055 0.171
H 4.253 -0.204 -2.232
C 1.709 -1.234 1.463
H -0.310 -2.094 1.529
H -2.256 0.337 -1.920
H 1.836 -2.609 -1.742
N -2.089 2.091 -0.730
H 2.015 -2.257 1.263
H -4.138 1.533 -0.558
O 3.785 -1.853 -0.425
H -1.958 -1.085 -0.071
C 0.595 -0.376 -0.436
C 3.152 -0.838 -0.641
H -2.290 2.682 -1.526
C 0.828 -2.259 -1.957
H 2.301 -0.877 2.304
C 0.175 -1.146 1.744
H 2.200 0.662 0.475
C 1.983 -0.373 0.206
H -0.570 2.574 0.263
H -0.701 1.367 2.317
C 0.061 1.263 1.535
C -0.297 -0.044 0.778

Structure: CO[C@@]12S[C@@H]3NCC[C@@H]3[C@@]1(CO)CC[C@H]2C(N)=O

46
C16H27NOS
O -0.708 -2.241 1.133
C -2.968 1.178 0.269
C -0.746 1.835 1.393
C 0.678 -2.306 -0.879
C -1.688 2.002 0.200
H 0.836 1.142 -0.775
H -1.272 2.206 2.280
H -2.672 3.657 -0.805
H 1.991 -2.038 -2.559
H 1.993 1.888 1.391
H -2.601 3.820 0.950
C 1.391 -1.414 -1.896
C 0.632 -0.370 0.750
H 3.472 -0.162 -3.005
C 2.480 1.313 0.609
H 3.211 0.657 1.087
C -0.211 -1.468 0.069
H -0.943 -0.170 2.199
H -1.844 -3.791 1.720
C 1.492 0.475 -0.206
N 2.435 -3.691 0.492
H -1.154 4.096 -0.019
H -1.164 1.704 -0.710
H 0.079 2.534 1.234
C -2.049 3.479 0.071
H -3.612 1.500 -0.553
H 0.637 -0.917 -2.510
H 3.697 1.148 -1.856
C 1.655 -3.077 -0.101
C -0.167 0.465 1.778
C -1.365 -3.456 0.805
C 2.276 -0.379 -1.216
H 0.507 0.661 2.615
H -2.518 -0.785 1.133
H -2.117 -3.302 0.030
H -3.507 1.414 1.193
C -2.805 -0.339 0.185
S -1.583 -0.895 -1.032
H 3.021 2.014 -0.022
H 3.047 -0.921 -0.656
H 2.222 1.069 -2.821
H -0.654 -4.219 0.483
H 1.336 -0.964 1.347
H 0.046 -3.026 -1.402
C 2.959 0.472 -2.281
H -3.749 -0.796 -0.110

Structure: CO[C@@]12SCC[C@@H](C)CC[C@@H]1[C@@H](C)[C@H](C)C[C@H]2C#N

45
C14H25N3O2S
H 0.835 -2.996 1.215
O -4.700 -0.432 2.288
H -4.999 1.393 1.380
C 0.452 1.414 -2.032
C 2.832 1.259 -2.028
H -2.151 0.369 1.833
H 0.139 -0.730 -1.933
H 2.910 2.085 -1.320
H -4.121 1.389 2.918
H 4.401 1.614 0.359
H -2.947 -1.922 0.870
H -5.718 -0.691 0.516
H 4.935 -0.241 -1.225
C -4.945 -1.187 1.118
C 4.327 0.572 0.674
C -4.235 0.868 1.971
H -3.808 0.513 -0.727
H 3.147 -0.598 2.051
O 1.592 -1.581 0.001
C 0.303 0.102 -1.239
N 1.649 1.490 -2.843
C 0.498 -2.069 0.760
H 0.213 -1.361 1.540
C -3.682 -1.361 0.289
H -0.429 1.521 -2.666
C 1.553 -0.225 -0.404
C 2.805 -0.076 -1.285
N -1.900 -0.209 -0.875
H -5.332 -2.148 1.448
C -2.920 0.826 1.209
C 3.210 0.430 1.692
C 4.104 -0.344 -0.524
H 5.275 0.312 1.150
H -2.586 1.837 0.974
H -3.899 -1.923 -0.620
H -0.365 -2.275 0.125
H 0.458 2.247 -1.327
N -0.876 0.292 -0.392
S 1.591 0.908 1.038
H 3.366 1.080 2.551
H 4.102 -1.379 -0.181
H 3.714 1.290 -2.669
H 1.605 0.793 -3.578
C -3.104 0.007 -0.056
H 2.704 -0.863 -2.043

Structure: CO[C@@]12SCCC[C@@H]1CNC[C@@H]2/N=N/C1CCOCC1